# Effects of one substituent (computed, gas phase, 298.15 K, machine-learned potential, ±2 kJ/mol)

## Bond dissociation enthalpy

substituent      molecule               product                           bond dissociation enthalpy (kJ/mol)
bromo            BrCCCCC1CC1            [CH2]CBr + [CH2]CC1CC1            364.8
methylthio       CSCCCCC1CC1            [CH2]CSC + [CH2]CC1CC1            368.4
mercapto         SCCCCC1CC1             [CH2]CS + [CH2]CC1CC1             368.4
ethyl            CCCCCCC1CC1            [CH2]CCC + [CH2]CC1CC1            369.2
tert-butyl       CC(C)(C)CCCCC1CC1      [CH2]CC(C)(C)C + [CH2]CC1CC1      369.4
H                CCCCC1CC1              [CH2]C + [CH2]CC1CC1              370.1
methylsulfonyl   CS(=O)(=O)CCCCC1CC1    [CH2]CS(C)(=O)=O + [CH2]CC1CC1    370.7
dimethylamino    CN(C)CCCCC1CC1         [CH2]CN(C)C + [CH2]CC1CC1         371.1
isopropyl        CC(C)CCCCC1CC1         [CH2]CC(C)C + [CH2]CC1CC1         371.2
aminomethyl      NCCCCCC1CC1            [CH2]CCN + [CH2]CC1CC1            371.4
hydroxymethyl    OCCCCCC1CC1            [CH2]CCO + [CH2]CC1CC1            371.4
methyl           CCCCCC1CC1             [CH2]CC + [CH2]CC1CC1             371.6
cyclopropyl      C(CCC1CC1)CC1CC1       [CH2]CC1CC1 + [CH2]CC1CC1         372.1
formyl           O=CCCCCC1CC1           [CH2]CC=O + [CH2]CC1CC1           372.1
acetyl           CC(=O)CCCCC1CC1        [CH2]CC(C)=O + [CH2]CC1CC1        372.3
hydroxy          OCCCCC1CC1             [CH2]CO + [CH2]CC1CC1             372.4
chloro           ClCCCCC1CC1            [CH2]CCl + [CH2]CC1CC1            372.6
amino            NCCCCC1CC1             [CH2]CN + [CH2]CC1CC1             372.6
methoxycarbonyl  COC(=O)CCCCC1CC1       [CH2]CC(=O)OC + [CH2]CC1CC1       373.1
vinyl            C=CCCCCC1CC1           [CH2]CC=C + [CH2]CC1CC1           373.2
benzyl           c1ccc(CCCCCC2CC2)cc1   [CH2]CCc1ccccc1 + [CH2]CC1CC1     373.5
carboxy          O=C(O)CCCCC1CC1        [CH2]CC(=O)O + [CH2]CC1CC1        374.0
carbamoyl        NC(=O)CCCCC1CC1        [CH2]CC(N)=O + [CH2]CC1CC1        374.2
phenyl           c1ccc(CCCCC2CC2)cc1    [CH2]Cc1ccccc1 + [CH2]CC1CC1      374.8
methoxy          COCCCCC1CC1            [CH2]COC + [CH2]CC1CC1            375.9
fluoro           FCCCCC1CC1             [CH2]CF + [CH2]CC1CC1             375.9
ethynyl          C#CCCCCC1CC1           C#CC[CH2] + [CH2]CC1CC1           376.9
trifluoromethyl  FC(F)(F)CCCCC1CC1      [CH2]CC(F)(F)F + [CH2]CC1CC1      377.4
acetoxy          CC(=O)OCCCCC1CC1       [CH2]COC(C)=O + [CH2]CC1CC1       377.6
cyano            N#CCCCCC1CC1           [CH2]CC#N + [CH2]CC1CC1           379.8
acetamido        CC(=O)NCCCCC1CC1       [CH2]CNC(C)=O + [CH2]CC1CC1       380.4
nitro            O=[N+]([O-])CCCCC1CC1  [CH2]C[N+](=O)[O-] + [CH2]CC1CC1  380.8

substituent      molecule                      product                               bond dissociation enthalpy (kJ/mol)
tert-butyl       CC(C)(C)c1cc(C(=O)O)ccn1      CC(C)(C)c1cc(C(=O)O)c[c]n1 + [H]      447.7
dimethylamino    CN(C)c1cc(C(=O)O)ccn1         CN(C)c1cc(C(=O)O)c[c]n1 + [H]         447.9
isopropyl        CC(C)c1cc(C(=O)O)ccn1         CC(C)c1cc(C(=O)O)c[c]n1 + [H]         448.8
vinyl            C=Cc1cc(C(=O)O)ccn1           C=Cc1cc(C(=O)O)c[c]n1 + [H]           448.8
phenyl           O=C(O)c1ccnc(-c2ccccc2)c1     O=C(O)c1c[c]nc(-c2ccccc2)c1 + [H]     449.1
ethyl            CCc1cc(C(=O)O)ccn1            CCc1cc(C(=O)O)c[c]n1 + [H]            449.2
aminomethyl      NCc1cc(C(=O)O)ccn1            NCc1cc(C(=O)O)c[c]n1 + [H]            450.1
cyclopropyl      O=C(O)c1ccnc(C2CC2)c1         O=C(O)c1c[c]nc(C2CC2)c1 + [H]         450.3
benzyl           O=C(O)c1ccnc(Cc2ccccc2)c1     O=C(O)c1c[c]nc(Cc2ccccc2)c1 + [H]     450.4
H                O=C(O)c1ccncc1                O=C(O)c1c[c]ncc1 + [H]                451.1
ethynyl          C#Cc1cc(C(=O)O)ccn1           C#Cc1cc(C(=O)O)c[c]n1 + [H]           451.5
amino            Nc1cc(C(=O)O)ccn1             Nc1cc(C(=O)O)c[c]n1 + [H]             451.7
trifluoromethyl  O=C(O)c1ccnc(C(F)(F)F)c1      O=C(O)c1c[c]nc(C(F)(F)F)c1 + [H]      452.4
methoxycarbonyl  COC(=O)c1cc(C(=O)O)ccn1       COC(=O)c1cc(C(=O)O)c[c]n1 + [H]       452.6
methylthio       CSc1cc(C(=O)O)ccn1            CSc1cc(C(=O)O)c[c]n1 + [H]            452.8
mercapto         O=C(O)c1ccnc(S)c1             O=C(O)c1c[c]nc(S)c1 + [H]             453.6
acetyl           CC(=O)c1cc(C(=O)O)ccn1        CC(=O)c1cc(C(=O)O)c[c]n1 + [H]        453.7
methoxy          COc1cc(C(=O)O)ccn1            COc1cc(C(=O)O)c[c]n1 + [H]            454.5
acetamido        CC(=O)Nc1cc(C(=O)O)ccn1       CC(=O)Nc1cc(C(=O)O)c[c]n1 + [H]       454.5
acetoxy          CC(=O)Oc1cc(C(=O)O)ccn1       CC(=O)Oc1cc(C(=O)O)c[c]n1 + [H]       455.0
formyl           O=Cc1cc(C(=O)O)ccn1           O=Cc1cc(C(=O)O)c[c]n1 + [H]           455.1
carbamoyl        NC(=O)c1cc(C(=O)O)ccn1        NC(=O)c1cc(C(=O)O)c[c]n1 + [H]        455.5
cyano            N#Cc1cc(C(=O)O)ccn1           N#Cc1cc(C(=O)O)c[c]n1 + [H]           455.5
chloro           O=C(O)c1ccnc(Cl)c1            O=C(O)c1c[c]nc(Cl)c1 + [H]            455.6
bromo            O=C(O)c1ccnc(Br)c1            O=C(O)c1c[c]nc(Br)c1 + [H]            455.8
hydroxymethyl    O=C(O)c1ccnc(CO)c1            O=C(O)c1c[c]nc(CO)c1 + [H]            455.8
hydroxy          O=C(O)c1ccnc(O)c1             O=C(O)c1c[c]nc(O)c1 + [H]             456.7
methylsulfonyl   CS(=O)(=O)c1cc(C(=O)O)ccn1    CS(=O)(=O)c1cc(C(=O)O)c[c]n1 + [H]    457.3
fluoro           O=C(O)c1ccnc(F)c1             O=C(O)c1c[c]nc(F)c1 + [H]             457.4
nitro            O=C(O)c1ccnc([N+](=O)[O-])c1  O=C(O)c1c[c]nc([N+](=O)[O-])c1 + [H]  458.6
carboxy          O=C(O)c1ccnc(C(=O)O)c1        O=C(O)c1c[c]nc(C(=O)O)c1 + [H]        459.6

## Proton affinity

substituent      molecule                         product                              proton affinity (kJ/mol)
nitro            O=[N+]([O-])c1nc2ccc(S)cc2[nH]1  O=[N+]([O-])c1[nH]c2cc(S)ccc2[nH+]1  887.5
cyano            N#Cc1nc2ccc(S)cc2[nH]1           N#Cc1[nH]c2cc(S)ccc2[nH+]1           895.0
trifluoromethyl  FC(F)(F)c1nc2ccc(S)cc2[nH]1      FC(F)(F)c1[nH]c2cc(S)ccc2[nH+]1      908.0
fluoro           Fc1nc2ccc(S)cc2[nH]1             Fc1[nH]c2cc(S)ccc2[nH+]1             908.1
formyl           O=Cc1nc2ccc(S)cc2[nH]1           O=Cc1[nH]c2cc(S)ccc2[nH+]1           912.4
carbamoyl        NC(=O)c1nc2ccc(S)cc2[nH]1        NC(=O)c1[nH]c2cc(S)ccc2[nH+]1        912.8
methylsulfonyl   CS(=O)(=O)c1nc2ccc(S)cc2[nH]1    CS(=O)(=O)c1[nH]c2cc(S)ccc2[nH+]1    914.8
carboxy          O=C(O)c1nc2ccc(S)cc2[nH]1        O=C(O)c1[nH]c2cc(S)ccc2[nH+]1        924.2
acetyl           CC(=O)c1nc2ccc(S)cc2[nH]1        CC(=O)c1[nH]c2cc(S)ccc2[nH+]1        926.0
hydroxy          Oc1nc2ccc(S)cc2[nH]1             Oc1[nH]c2cc(S)ccc2[nH+]1             926.4
chloro           Sc1ccc2nc(Cl)[nH]c2c1            Sc1ccc2[nH+]c(Cl)[nH]c2c1            926.5
bromo            Sc1ccc2nc(Br)[nH]c2c1            Sc1ccc2[nH+]c(Br)[nH]c2c1            931.6
mercapto         Sc1ccc2nc(S)[nH]c2c1             Sc1ccc2[nH+]c(S)[nH]c2c1             942.1
methoxy          COc1nc2ccc(S)cc2[nH]1            COc1[nH]c2cc(S)ccc2[nH+]1            944.9
methoxycarbonyl  COC(=O)c1nc2ccc(S)cc2[nH]1       COC(=O)c1[nH]c2cc(S)ccc2[nH+]1       947.5
H                Sc1ccc2nc[nH]c2c1                Sc1ccc2[nH+]c[nH]c2c1                948.6
ethynyl          C#Cc1nc2ccc(S)cc2[nH]1           C#Cc1[nH]c2cc(S)ccc2[nH+]1           950.4
acetamido        CC(=O)Nc1nc2ccc(S)cc2[nH]1       CC(=O)Nc1[nH]c2cc(S)ccc2[nH+]1       952.0
acetoxy          CC(=O)Oc1nc2ccc(S)cc2[nH]1       CC(=O)Oc1[nH]c2cc(S)ccc2[nH+]1       954.6
methylthio       CSc1nc2ccc(S)cc2[nH]1            CSc1[nH]c2cc(S)ccc2[nH+]1            954.9
vinyl            C=Cc1nc2ccc(S)cc2[nH]1           C=Cc1[nH]c2cc(S)ccc2[nH+]1           961.6
hydroxymethyl    OCc1nc2ccc(S)cc2[nH]1            OCc1[nH]c2cc(S)ccc2[nH+]1            963.8
methyl           Cc1nc2ccc(S)cc2[nH]1             Cc1[nH]c2cc(S)ccc2[nH+]1             965.9
amino            Nc1nc2ccc(S)cc2[nH]1             Nc1[nH]c2cc(S)ccc2[nH+]1             966.2
cyclopropyl      Sc1ccc2nc(C3CC3)[nH]c2c1         Sc1ccc2[nH+]c(C3CC3)[nH]c2c1         971.3
ethyl            CCc1nc2ccc(S)cc2[nH]1            CCc1[nH]c2cc(S)ccc2[nH+]1            973.0
phenyl           Sc1ccc2nc(-c3ccccc3)[nH]c2c1     Sc1ccc2[nH+]c(-c3ccccc3)[nH]c2c1     973.5
isopropyl        CC(C)c1nc2ccc(S)cc2[nH]1         CC(C)c1[nH]c2cc(S)ccc2[nH+]1         974.8
aminomethyl      NCc1nc2ccc(S)cc2[nH]1            NCc1[nH]c2cc(S)ccc2[nH+]1            976.0
tert-butyl       CC(C)(C)c1nc2ccc(S)cc2[nH]1      CC(C)(C)c1[nH]c2cc(S)ccc2[nH+]1      979.5
benzyl           Sc1ccc2nc(Cc3ccccc3)[nH]c2c1     Sc1ccc2[nH+]c(Cc3ccccc3)[nH]c2c1     980.4
dimethylamino    CN(C)c1nc2ccc(S)cc2[nH]1         CN(C)c1[nH]c2cc(S)ccc2[nH+]1         988.9